**Enthalpies of isomers (calculated, isolated molecules, 298.15 K)**

C6H2F6O (±0.6 kcal/mol):

isomer	relative enthalpy (kcal/mol)
FC(F)(F)c1cocc1C(F)(F)F	0.0
FC(F)(F)c1ccc(C(F)(F)F)o1	1.9

C10H18S2 (±0.2 kcal/mol):

isomer	relative enthalpy (kcal/mol)
C1CSC[C@H]2CCSCC[C@H]2C1	0.0
C1CSC[C@H]2CCSCC[C@@H]2C1	0.1

C11H18O2 (±0.2 kcal/mol):

isomer	relative enthalpy (kcal/mol)
CC(=O)C[C@@H]1CC[C@@H]([C@H]2CO2)CC1	0.0
CC(=O)C[C@@H]1CC[C@H]([C@H]2CO2)CC1	1.6

C17H13N (±0.3 kcal/mol):

isomer	relative enthalpy (kcal/mol)
C=C(/C=C/c1ccccc1)c1ccc(C#N)cc1	0.0
C=C(/C=C\c1ccccc1)c1ccc(C#N)cc1	2.5

C7H12FNO2 (±0.5 kcal/mol):

isomer	relative enthalpy (kcal/mol)
CN(/C=C/CF)CCC(=O)O	0.0
CC(=O)OC1CCN(F)CC1	21.9
C[C@]1([N+](=O)[O-])CCC[C@H](F)C1	37.7

C10H11ClO3S (±0.2 kcal/mol):

isomer	relative enthalpy (kcal/mol)
C[S@](=O)CC(=O)[C@@H](O)c1ccc(Cl)cc1	0.0
C[S@](=O)CC(=O)[C@H](O)c1ccc(Cl)cc1	0.9

C9H16O3S (±0.6 kcal/mol):

isomer	relative enthalpy (kcal/mol)
CC(C)(C)CC(=O)SCCC(=O)O	0.0
COC(=O)CC(=O)SCC(C)(C)C	12.5
CSC[C@H](C)OC(=O)CCC(C)=O	14.1
C=C(C)CC(=O)O[C@H](C)C[S@@](C)=O	43.0
C=CCCC(=O)O[C@H](C)C[S@@](C)=O	46.0
C[C@H](CC1CC1)OC(=O)C[S@@](C)=O	53.4

C14H17ClN2O5 (±0.3 kcal/mol):

isomer	relative enthalpy (kcal/mol)
C[C@]1(Cl)CCO[C@@H]1OC(=O)c1nnoc1/C=C/[C@H]1CCCO1	0.0
C[C@]1(Cl)CCO[C@H]1OC(=O)c1nnoc1/C=C/[C@H]1CCCO1	1.4
C[C@]1(Cl)CCO[C@H]1OC(=O)c1nnoc1/C=C/[C@@H]1CCCO1	1.7
C[C@]1(Cl)CCO[C@H]1OC(=O)c1nnoc1/C=C\[C@H]1CCCO1	3.4